Bond strengths, computed (gas phase, 298.15 K, some bonds left out, ±0.4 kcal/mol)

CP(C)C(Br)CO:

bond	radicals formed	bond dissociation enthalpy (kcal/mol)
O-H	CP(C)C(Br)C[O] + hydrogen atom, [H]	107.5
C-H	[CH2]P(C)C(Br)CO + hydrogen atom, [H]	98.5
C-H	CP(C)[C](Br)CO + hydrogen atom, [H]	95.9
C-O	[CH2]C(Br)P(C)C + hydroxyl radical, [OH]	93.2
C-C	CP(C)[CH]Br + [CH2]O	83.5
C-P	methyl radical, [CH3] + C[P]C(Br)CO	74.9
C-P	C[P]C + OC[CH]Br	73.8
C-Br	CP(C)[CH]CO + bromine atom, [Br]	68.4

CP(C)CCBr:

bond	radicals formed	bond dissociation enthalpy (kcal/mol)
C-H	[CH2]P(C)CCBr + hydrogen atom, [H]	97.7
C-H	CP(C)C[CH]Br + hydrogen atom, [H]	97.3
C-H	CP(C)[CH]CBr + hydrogen atom, [H]	93.1
C-C	[CH2]P(C)C + [CH2]Br	84.5
C-P	methyl radical, [CH3] + C[P]CCBr	74.4
C-P	C[P]C + [CH2]CBr	70.6
C-Br	[CH2]CP(C)C + bromine atom, [Br]	69.6

CSC(Br)CC(C)=O:

bond	radicals formed	bond dissociation enthalpy (kcal/mol)
C-H	[CH2]C(=O)CC(Br)SC + hydrogen atom, [H]	96.4
C-H	[CH2]SC(Br)CC(C)=O + hydrogen atom, [H]	95.5
C-H	CS[C](Br)CC(C)=O + hydrogen atom, [H]	92.5
C-H	CSC(Br)[CH]C(C)=O + hydrogen atom, [H]	91.8
C-C	CSC(Br)C[C]=O + methyl radical, [CH3]	86.1
C-C	[CH2]C(Br)SC + acetyl radical, C[C]=O	81.4
C-C	CS[CH]Br + [CH2]C(C)=O	77.7
C-S	methyl radical, [CH3] + CC(=O)CC([S])Br	75.4
C-S	C[S] + CC(=O)C[CH]Br	72.1
C-Br	CS[CH]CC(C)=O + bromine atom, [Br]	63.4

CSCCBr:

bond	radicals formed	bond dissociation enthalpy (kcal/mol)
C-H	CSC[CH]Br + hydrogen atom, [H]	98.1
C-H	[CH2]SCCBr + hydrogen atom, [H]	93.7
C-H	CS[CH]CBr + hydrogen atom, [H]	89.5
C-C	[CH2]SC + [CH2]Br	82.2
C-S	methyl radical, [CH3] + [S]CCBr	73.7
C-S	C[S] + [CH2]CBr	70.9
C-Br	[CH2]CSC + bromine atom, [Br]	70.4

C[Si](C)(C)CCBr:

bond	radicals formed	bond dissociation enthalpy (kcal/mol)
C-H	[CH2][Si](C)(C)CCBr + hydrogen atom, [H]	101.2
C-H	C[Si](C)(C)C[CH]Br + hydrogen atom, [H]	96.7
C-H	C[Si](C)(C)[CH]CBr + hydrogen atom, [H]	95.7
C-Si	methyl radical, [CH3] + C[Si](C)CCBr	93.0
C-Si	C[Si](C)C + [CH2]CBr	88.6
C-C	[CH2][Si](C)(C)C + [CH2]Br	87.6
C-Br	[CH2]C[Si](C)(C)C + bromine atom, [Br]	69.2

N#CC(Br)CO:

bond	radicals formed	bond dissociation enthalpy (kcal/mol)
C-C	[C]#N + OC[CH]Br	114.8
O-H	N#CC(Br)C[O] + hydrogen atom, [H]	107.7
C-O	[CH2]C(Br)C#N + hydroxyl radical, [OH]	93.7
C-H	N#CC(Br)[CH]O + hydrogen atom, [H]	93.1
C-H	N#C[C](Br)CO + hydrogen atom, [H]	92.1
C-C	N#C[CH]Br + [CH2]O	79.6
C-Br	N#C[CH]CO + bromine atom, [Br]	60.1

N#CCC(Br)CCl:

bond	radicals formed	bond dissociation enthalpy (kcal/mol)
C-C	[C]#N + [CH2]C(Br)CCl	117.0
C-H	N#CC[C](Br)CCl + hydrogen atom, [H]	97.6
C-H	N#CCC(Br)[CH]Cl + hydrogen atom, [H]	96.6
C-H	N#C[CH]C(Br)CCl + hydrogen atom, [H]	93.1
C-C	N#CC[CH]Br + [CH2]Cl	88.5
C-Cl	[CH2]C(Br)CC#N + chlorine atom, [Cl]	82.2
C-C	[CH2]C#N + ClC[CH]Br	80.7
C-Br	N#CC[CH]CCl + bromine atom, [Br]	68.9

NC(=O)C(Br)CO:

bond	radicals formed	bond dissociation enthalpy (kcal/mol)
N-H	[NH]C(=O)C(Br)CO + hydrogen atom, [H]	115.6
O-H	NC(=O)C(Br)C[O] + hydrogen atom, [H]	108.6
C-N	amino radical, [NH2] + O=[C]C(Br)CO	103.2
C-O	[CH2]C(Br)C(N)=O + hydroxyl radical, [OH]	95.2
C-H	NC(=O)[C](Br)CO + hydrogen atom, [H]	93.3
C-C	N[C]=O + OC[CH]Br	87.8
C-C	NC(=O)[CH]Br + [CH2]O	83.7
C-Br	NC(=O)[CH]CO + bromine atom, [Br]	65.8